# Computed enthalpies of isomers (isolated molecules, 298.15 K, from a machine-learned potential, ±0.009 eV)

## C4H6F3NOS

| isomer | relative enthalpy (eV) |
| --- | --- |
| CS[N@@]1C[C@@H]1OC(F)(F)F | 0.000 |
| CS[N@@]1C[C@H]1OC(F)(F)F | 0.000 |

## C9H15N

| isomer | relative enthalpy (eV) |
| --- | --- |
| NC/C=C/C=C/C1CCC1 | 0.000 |
| NC/C=C/C=C\C1CCC1 | 0.057 |
| NC/C=C\C=C\C1CCC1 | 0.066 |
| NC/C=C\C=C/C1CCC1 | 0.132 |